# Conformers (calculated, isolated molecules, atoms numbered as in the SMILES, hydrogens last, from a machine-learned potential, ±0.4 kJ/mol)

## C[Si](C)(C)CN(O)c1cc(NOC(=O)O)[nH]n1

conformer,shape,energy above the lowest (kJ/mol)
1,C1-Si2-C5-N6 -124°; Si2-C5-N6-O7 165°; C5-N6-O7-H29 -109°; C5-N6-C8-C9 -165°; C9-C10-N11-O12 -88°,0.00
2,C1-Si2-C5-N6 -172°; Si2-C5-N6-O7 80°; C5-N6-O7-H29 -112°; C5-N6-C8-C9 -150°; C9-C10-N11-O12 -88°,1.82
3,C1-Si2-C5-N6 74°; Si2-C5-N6-O7 81°; C5-N6-O7-H29 -112°; C5-N6-C8-C9 -145°; C9-C10-N11-O12 -86°,1.98
4,C1-Si2-C5-N6 -66°; Si2-C5-N6-O7 148°; C5-N6-O7-H29 -110°; C5-N6-C8-C9 -168°; C9-C10-N11-O12 89°,2.03
5,C1-Si2-C5-N6 158°; Si2-C5-N6-O7 54°; C5-N6-O7-H29 179°; C5-N6-C8-C9 30°; C9-C10-N11-O12 85°,3.18

## C[Si](C)(C)CN(c1ccnnc1)[C@H]1C[C@H](CCO)[C@H](C(=O)O)N1

conformer,shape,energy above the lowest (kJ/mol)
1,C1-Si2-C5-N6 -171°; Si2-C5-N6-C7 -97°; C5-N6-C7-C8 18°; C5-N6-C13-C14 -55°; C14-C15-C16-C17 -40°; hydrogen bond O18-H···O21 2.04 Å,0.00
2,C1-Si2-C5-N6 126°; Si2-C5-N6-C7 -87°; C5-N6-C7-C8 -166°; C5-N6-C13-C14 -53°; C14-C15-C16-C17 174°,0.45
3,C1-Si2-C5-N6 55°; Si2-C5-N6-C7 -80°; C5-N6-C7-C8 -6°; C5-N6-C13-C14 -94°; C14-C15-C16-C17 67°; hydrogen bond N23-H···O21 2.24 Å,4.94
4,C1-Si2-C5-N6 -143°; Si2-C5-N6-C7 68°; C5-N6-C7-C8 -160°; C5-N6-C13-C14 -41°; C14-C15-C16-C17 175°,7.73
5,C1-Si2-C5-N6 176°; Si2-C5-N6-C7 -104°; C5-N6-C7-C8 -152°; C5-N6-C13-C14 -144°; C14-C15-C16-C17 67°,21.07

## C[Si](C)(C)CN(c1ccnnc1)[C@H]1C[C@@H](CCO)[C@H](C(=O)O)N1

conformer,shape,energy above the lowest (kJ/mol)
1,C1-Si2-C5-N6 117°; Si2-C5-N6-C7 86°; C5-N6-C7-C8 -11°; C5-N6-C13-C14 -71°; C14-C15-C16-C17 -179°; hydrogen bond O18-H···O21 2.04 Å,0.00
2,C1-Si2-C5-N6 -125°; Si2-C5-N6-C7 89°; C5-N6-C7-C8 -13°; C5-N6-C13-C14 -74°; C14-C15-C16-C17 175°; hydrogen bond O22-H···O18 1.80 Å,0.63
3,C1-Si2-C5-N6 125°; Si2-C5-N6-C7 -67°; C5-N6-C7-C8 167°; C5-N6-C13-C14 -68°; C14-C15-C16-C17 174°; hydrogen bond O22-H···O18 1.81 Å,4.71
4,C1-Si2-C5-N6 118°; Si2-C5-N6-C7 87°; C5-N6-C7-C8 -10°; C5-N6-C13-C14 -77°; C14-C15-C16-C17 -62°,6.02
5,C1-Si2-C5-N6 -5°; Si2-C5-N6-C7 86°; C5-N6-C7-C8 170°; C5-N6-C13-C14 -74°; C14-C15-C16-C17 -67°,12.10

## C[Si](C)(C)CN(c1ccnnc1)[C@H]1C[C@@H](CCO)[C@@H](C(=O)O)N1

conformer,shape,energy above the lowest (kJ/mol)
1,C1-Si2-C5-N6 -66°; Si2-C5-N6-C7 -85°; C5-N6-C7-C8 -3°; C5-N6-C13-C14 -67°; C14-C15-C16-C17 -75°,0.00
2,C1-Si2-C5-N6 -10°; Si2-C5-N6-C7 85°; C5-N6-C7-C8 175°; C5-N6-C13-C14 1°; C14-C15-C16-C17 -171°,1.80
3,C1-Si2-C5-N6 158°; Si2-C5-N6-C7 -96°; C5-N6-C7-C8 18°; C5-N6-C13-C14 -48°; C14-C15-C16-C17 40°; hydrogen bond O22-H···N23 1.89 Å,4.42
4,C1-Si2-C5-N6 168°; Si2-C5-N6-C7 62°; C5-N6-C7-C8 -128°; C5-N6-C13-C14 62°; C14-C15-C16-C17 -62°; hydrogen bond O22-H···N23 1.89 Å,8.72
5,C1-Si2-C5-N6 -73°; Si2-C5-N6-C7 -68°; C5-N6-C7-C8 127°; C5-N6-C13-C14 50°; C14-C15-C16-C17 -61°,10.72

## C[Si](C)(C)CN[C@]1(C#N)CCN(C#N)[C@]2(C(F)F)S[C@H](O)C[C@H]12

conformer,shape,energy above the lowest (kJ/mol)
1,C1-Si2-C5-N6 174°; Si2-C5-N6-C7 -175°; C5-N6-C7-C8 56°; N12-C15-C16-F17 171°; S19-C20-O21-H42 67°,0.00
2,C1-Si2-C5-N6 -171°; Si2-C5-N6-C7 179°; C5-N6-C7-C8 -55°; N12-C15-C16-F17 166°; S19-C20-O21-H42 71°,0.97
3,C1-Si2-C5-N6 -173°; Si2-C5-N6-C7 -179°; C5-N6-C7-C8 59°; N12-C15-C16-F17 -68°; S19-C20-O21-H42 37°,4.10
4,C1-Si2-C5-N6 -55°; Si2-C5-N6-C7 180°; C5-N6-C7-C8 -54°; N12-C15-C16-F17 177°; S19-C20-O21-H42 77°,5.72
5,C1-Si2-C5-N6 -51°; Si2-C5-N6-C7 -176°; C5-N6-C7-C8 58°; N12-C15-C16-F17 45°; S19-C20-O21-H42 71°,14.70

## C[Si](C)(C)CN[C@]1(C#N)CCN(C#N)[C@]2(C(F)F)S[C@@H](O)C[C@H]12

conformer,shape,energy above the lowest (kJ/mol)
1,C1-Si2-C5-N6 66°; Si2-C5-N6-C7 179°; C5-N6-C7-C8 -56°; N12-C15-C16-F17 -67°; S19-C20-O21-H42 -42°,0.00
2,C1-Si2-C5-N6 -172°; Si2-C5-N6-C7 -179°; C5-N6-C7-C8 58°; N12-C15-C16-F17 -67°; S19-C20-O21-H42 -41°,15.06
3,C1-Si2-C5-N6 35°; Si2-C5-N6-C7 75°; C5-N6-C7-C8 -67°; N12-C15-C16-F17 -69°; S19-C20-O21-H42 -43°,18.62
4,C1-Si2-C5-N6 174°; Si2-C5-N6-C7 177°; C5-N6-C7-C8 -64°; N12-C15-C16-F17 61°; S19-C20-O21-H42 -33°,24.32
5,C1-Si2-C5-N6 -51°; Si2-C5-N6-C7 -175°; C5-N6-C7-C8 59°; N12-C15-C16-F17 -68°; S19-C20-O21-H42 -152°,27.62